Computed conformers (isolated molecules, atoms numbered as in the SMILES, hydrogens last, from a machine-learned potential, ±0.1 kcal/mol)

**N#CCCOC(=O)OC[N+](=O)[O-]**

conformer,shape,relative energy (kcal/mol)
1,C2-C3-C4-O5 -177°; C3-C4-O5-C6 -81°; C4-O5-C6-O7 -3°; O5-C6-O8-C9 -173°; C6-O8-C9-N10 77°,0.00
2,C2-C3-C4-O5 64°; C3-C4-O5-C6 80°; C4-O5-C6-O7 3°; O5-C6-O8-C9 173°; C6-O8-C9-N10 -76°,0.53
3,C2-C3-C4-O5 -174°; C3-C4-O5-C6 -80°; C4-O5-C6-O7 2°; O5-C6-O8-C9 174°; C6-O8-C9-N10 -77°,0.57
4,C2-C3-C4-O5 65°; C3-C4-O5-C6 -176°; C4-O5-C6-O7 1°; O5-C6-O8-C9 175°; C6-O8-C9-N10 -78°,0.65
5,C2-C3-C4-O5 179°; C3-C4-O5-C6 -179°; C4-O5-C6-O7 1°; O5-C6-O8-C9 174°; C6-O8-C9-N10 -78°,0.75

**CC[C@H](c1ccccc1)c1ccc(C)cc1**

conformer,shape,relative energy (kcal/mol)
1,C1-C2-C3-C4 -170°; C2-C3-C4-C5 -22°; C2-C3-C10-C11 -107°,0.00
2,C1-C2-C3-C4 -64°; C2-C3-C4-C5 -70°; C2-C3-C10-C11 -160°,0.01
3,C1-C2-C3-C4 -172°; C2-C3-C4-C5 -90°; C2-C3-C10-C11 34°,0.26
4,C1-C2-C3-C4 -63°; C2-C3-C4-C5 -47°; C2-C3-C10-C11 47°,0.67
5,C1-C2-C3-C4 72°; C2-C3-C4-C5 5°; C2-C3-C10-C11 -85°,1.58

**N#CCOC(=O)c1cccc(C2CC2)c1**

conformer,shape,relative energy (kcal/mol)
1,C2-C3-O4-C5 180°; C3-O4-C5-O6 0°; O4-C5-C7-C8 0°; C10-C11-C12-C13 145°,0.00
2,C2-C3-O4-C5 180°; C3-O4-C5-O6 0°; O4-C5-C7-C8 -180°; C10-C11-C12-C13 -145°,0.05
3,C2-C3-O4-C5 179°; C3-O4-C5-O6 0°; O4-C5-C7-C8 -1°; C10-C11-C12-C13 34°,0.15
4,C2-C3-O4-C5 -180°; C3-O4-C5-O6 0°; O4-C5-C7-C8 180°; C10-C11-C12-C13 35°,0.15
5,C2-C3-O4-C5 80°; C3-O4-C5-O6 1°; O4-C5-C7-C8 -176°; C10-C11-C12-C13 36°,0.45

**CCN1CCC(C(N)=O)CC1**

conformer,shape,relative energy (kcal/mol)
1,C1-C2-N3-C4 -68°; C5-C6-C7-N8 -118°; C6-C7-N8-H22 -179°; C2 on N3 equatorial; C7 on C6 equatorial,0.00
2,C1-C2-N3-C4 68°; C5-C6-C7-N8 -63°; C6-C7-N8-H22 5°; C2 on N3 equatorial; C7 on C6 equatorial,0.83
3,C1-C2-N3-C4 169°; C5-C6-C7-N8 -53°; C6-C7-N8-H22 -12°; C2 on N3 equatorial; C7 on C6 axial,1.06
4,C1-C2-N3-C4 69°; C5-C6-C7-N8 -52°; C6-C7-N8-H22 -10°; C2 on N3 equatorial; C7 on C6 axial,1.08

**O=C(O)[C@H](Nc1ccccc1)C(F)F**

conformer,shape,relative energy (kcal/mol)
1,O1-C2-O3-H15 -179°; O1-C2-C4-N5 -175°; C2-C4-N5-C6 101°; C4-N5-C6-C7 -34°; C2-C4-C12-F13 71°,0.00
2,O1-C2-O3-H15 2°; O1-C2-C4-N5 27°; C2-C4-N5-C6 71°; C4-N5-C6-C7 36°; C2-C4-C12-F13 -57°,1.25
3,O1-C2-O3-H15 2°; O1-C2-C4-N5 25°; C2-C4-N5-C6 127°; C4-N5-C6-C7 -149°; C2-C4-C12-F13 -173°,1.33
4,O1-C2-O3-H15 2°; O1-C2-C4-N5 18°; C2-C4-N5-C6 178°; C4-N5-C6-C7 159°; C2-C4-C12-F13 44°,1.34
5,O1-C2-O3-H15 0°; O1-C2-C4-N5 -140°; C2-C4-N5-C6 61°; C4-N5-C6-C7 -164°; C2-C4-C12-F13 -49°,1.44

**C/N=C(/CC(F)F)S(C)(=O)=O**

conformer,shape,relative energy (kcal/mol)
1,N2-C3-C4-C5 117°; C3-C4-C5-F6 -44°; N2-C3-S8-C9 -69°,0.00
2,N2-C3-C4-C5 -66°; C3-C4-C5-F6 -63°; N2-C3-S8-C9 82°,0.23
3,N2-C3-C4-C5 -107°; C3-C4-C5-F6 177°; N2-C3-S8-C9 -69°,0.86
4,N2-C3-C4-C5 88°; C3-C4-C5-F6 56°; N2-C3-S8-C9 -73°,0.92
5,N2-C3-C4-C5 11°; C3-C4-C5-F6 -171°; N2-C3-S8-C9 66°,0.98